Bond lengths and angles of CC#CC[C@@H](Br)[C@@H]1CO1 (calculated, gas phase, atoms numbered as in the SMILES, hydrogens last):

bond,length (Å)
C1-C2,1.460
C2#C3,1.206
C3-C4,1.461
C4-C5,1.524
C5-Br6,1.952
C5-C7,1.497
C7-C8,1.456
C8-O9,1.435
O9-C7,1.431

angle,value (degrees)
C1-C2-C3,179.6
C2-C3-C4,178.8
C3-C4-C5,113.4
C4-C5-Br6,110.8
C4-C5-C7,112.9
Br6-C5-C7,108.1
C5-C7-C8,120.5
C5-C7-O9,113.6
C8-C7-O9,59.6
C7-C8-O9,59.3
C8-O9-C7,61.1